**Calculated bond lengths and angles (gas phase, atoms numbered as in the SMILES, hydrogens last)**

CC(C)[C@H]1CCCSC1:

bond: length (Å)
C1-C2: 1.525
C2-C3: 1.526
C2-C4: 1.539
C4-C5: 1.529
C5-C6: 1.525
C6-C7: 1.521
C7-S8: 1.806
S8-C9: 1.808
C9-C4: 1.527

angle: value (degrees)
C1-C2-C3: 110.1
C1-C2-C4: 111.7
C3-C2-C4: 113.9
C2-C4-C5: 111.8
C2-C4-C9: 112.9
C5-C4-C9: 110.5
C4-C5-C6: 113.3
C5-C6-C7: 112.2
C6-C7-S8: 112.3
C7-S8-C9: 97.9
S8-C9-C4: 112.8

CC(C)[C@H]1CCCS[C@H]1[C@@H](C)c1nccc2c1CCCC2:

bond: length (Å)
C1-C2: 1.528
C2-C3: 1.529
C2-C4: 1.541
C4-C5: 1.532
C5-C6: 1.526
C6-C7: 1.517
C7-S8: 1.804
S8-C9: 1.821
C9-C10: 1.554
C10-C11: 1.530
C10-C12: 1.513
C12:N13: 1.335
N13:C14: 1.333
C14:C15: 1.381
C15:C16: 1.393
C16:C17: 1.399
C17-C18: 1.515
C18-C19: 1.524
C19-C20: 1.520
C20-C21: 1.520
C9-C4: 1.545
C17:C12: 1.412
C21-C16: 1.509

angle: value (degrees)
C1-C2-C3: 108.1
C1-C2-C4: 111.7
C3-C2-C4: 112.1
C2-C4-C5: 112.3
C2-C4-C9: 112.3
C5-C4-C9: 113.6
C4-C5-C6: 113.4
C5-C6-C7: 113.3
C6-C7-S8: 112.1
C7-S8-C9: 103.3
S8-C9-C10: 117.3
S8-C9-C4: 111.3
C10-C9-C4: 117.3
C9-C10-C11: 111.1

CC(C)[C@H]1CCCS[C@@H]1[C@H](C)c1nccc2c1CCCC2:

bond: length (Å)
C1-C2: 1.529
C2-C3: 1.527
C2-C4: 1.547
C4-C5: 1.535
C5-C6: 1.524
C6-C7: 1.519
C7-S8: 1.807
S8-C9: 1.827
C9-C10: 1.544
C10-C11: 1.532
C10-C12: 1.517
C12:N13: 1.335
N13:C14: 1.335
C14:C15: 1.382
C15:C16: 1.394
C16:C17: 1.397
C17-C18: 1.512
C18-C19: 1.524
C19-C20: 1.520
C20-C21: 1.521
C9-C4: 1.537
C17:C12: 1.406
C21-C16: 1.508

angle: value (degrees)
C1-C2-C3: 108.7
C1-C2-C4: 109.8
C3-C2-C4: 117.8
C2-C4-C5: 114.6
C2-C4-C9: 114.7
C5-C4-C9: 113.2
C4-C5-C6: 116.6
C5-C6-C7: 111.2
C6-C7-S8: 112.3
C7-S8-C9: 100.2
S8-C9-C10: 109.1
S8-C9-C4: 113.5
C10-C9-C4: 114.8
C9-C10-C11: 113.7

CC(C)[C@H]1CCCS[C@H]1Cl:

bond: length (Å)
C1-C2: 1.527
C2-C3: 1.526
C2-C4: 1.540
C4-C5: 1.529
C5-C6: 1.525
C6-C7: 1.519
C7-S8: 1.804
S8-C9: 1.791
C9-Cl10: 1.811
C9-C4: 1.531

angle: value (degrees)
C1-C2-C3: 109.0
C1-C2-C4: 110.8
C3-C2-C4: 112.4
C2-C4-C5: 112.0
C2-C4-C9: 112.7
C5-C4-C9: 111.4
C4-C5-C6: 113.9
C5-C6-C7: 112.5
C6-C7-S8: 112.0
C7-S8-C9: 98.8
S8-C9-Cl10: 111.6
S8-C9-C4: 114.0
Cl10-C9-C4: 110.4

CC(C)[C@H]1CCCc2conc21:

bond: length (Å)
C1-C2: 1.524
C2-C3: 1.525
C2-C4: 1.538
C4-C5: 1.535
C5-C6: 1.529
C6-C7: 1.530
C7-C8: 1.495
C8:C9: 1.353
C9:O10: 1.344
O10:N11: 1.395
N11:C12: 1.308
C12-C4: 1.501
C12:C8: 1.425

angle: value (degrees)
C1-C2-C3: 110.7
C1-C2-C4: 111.2
C3-C2-C4: 113.0
C2-C4-C5: 114.9
C2-C4-C12: 112.2
C5-C4-C12: 108.5
C4-C5-C6: 112.0
C5-C6-C7: 111.1
C6-C7-C8: 108.9
C7-C8-C9: 133.8
C7-C8-C12: 123.1
C9-C8-C12: 103.0
C8-C9-O10: 110.7
C9-O10-N11: 108.6

CC(C)[C@H]1CCN([C@](O)(Cc2cnsn2)NN)[C@@H](O)[C@H]1F:

bond: length (Å)
C1-C2: 1.526
C2-C3: 1.526
C2-C4: 1.535
C4-C5: 1.527
C5-C6: 1.519
C6-N7: 1.463
N7-C8: 1.466
C8-O9: 1.395
C8-C10: 1.534
C10-C11: 1.494
C11:C12: 1.420
C12:N13: 1.320
N13:S14: 1.625
S14:N15: 1.628
C8-N16: 1.468
N16-N17: 1.457
N7-C18: 1.467
C18-O19: 1.395
C18-C20: 1.523
C20-F21: 1.392
C20-C4: 1.518
N15:C11: 1.326

angle: value (degrees)
C1-C2-C3: 109.5
C1-C2-C4: 112.1
C3-C2-C4: 111.0
C2-C4-C5: 113.1
C2-C4-C20: 112.7
C5-C4-C20: 108.5
C4-C5-C6: 111.6
C5-C6-N7: 110.4
C6-N7-C8: 113.9
C6-N7-C18: 108.3
C8-N7-C18: 116.2
N7-C8-O9: 109.7
N7-C8-C10: 114.0
N7-C8-N16: 105.8